## Reaction enthalpies from bond strengths (calculated, isolated molecules, 298.15 K, bond dissociation enthalpies in kJ/mol, ±2 kJ/mol)

CC#CC1CCC(C#CC)C1=O + CCl → C + CC#CC1CCC(Cl)(C#CC)C1=O; broken H-C in CC#CC1CCC(C#CC)C1=O 335.0, C-Cl in CCl 349.7; formed H-C in C 438.0, C-Cl in CC#CC1CCC(Cl)(C#CC)C1=O 258.9; ΔH 684.7 - 696.9 = -12.2 kJ/mol